**Deprotonation enthalpies of COC1CC(C(C)(C)C)CCC1=O (calculated, gas phase, 298.15 K, ±0.6 kcal/mol)**

ion formed                  atom  deprotonation enthalpy (kcal/mol)
COC1CC(C(C)(C)C)C[CH-]C1=O  C     363.1
CO[C-]1CC(C(C)(C)C)CCC1=O   C     364.2